**Electron affinities of radicals (computed, gas phase, 298.15 K, from a machine-learned potential, ±1.9 kJ/mol)**

| radical | anion | electron affinity (kJ/mol) |
| --- | --- | --- |
| C=CC(C)[CH]S(C)(=O)=O | C=CC(C)[CH-]S(C)(=O)=O | 208 |
| [CH2]S(=O)(=O)CC(C)C=C | C=CC(C)CS([CH2-])(=O)=O | 220 |
| [CH2]C(=O)C(C)CC=C | C=CCC(C)C([CH2-])=O | 194 |
| C=CC[C](C)C(N)=O | C=CC[C-](C)C(N)=O | 135 |
| C=CCC(C)C([NH])=O | C=CCC(C)C([NH-])=O | 281 |